# Computed bond lengths and angles (gas phase, atoms numbered as in the SMILES, hydrogens last)

## Fc1ccc2ccc(Cc3ccccc3)nc2c1

| bond | length (Å) |
| --- | --- |
| F1-C2 | 1.342 |
| C2:C3 | 1.405 |
| C3:C4 | 1.371 |
| C4:C5 | 1.414 |
| C5:C6 | 1.415 |
| C6:C7 | 1.364 |
| C7:C8 | 1.421 |
| C8-C9 | 1.506 |
| C9-C10 | 1.510 |
| C10:C11 | 1.396 |
| C11:C12 | 1.388 |
| C12:C13 | 1.393 |
| C13:C14 | 1.389 |
| C14:C15 | 1.393 |
| C8:N16 | 1.314 |
| N16:C17 | 1.366 |
| C17:C18 | 1.414 |
| C18:C2 | 1.364 |
| C17:C5 | 1.416 |
| C15:C10 | 1.392 |

| angle | value (degrees) |
| --- | --- |
| F1-C2-C3 | 117.4 |
| F1-C2-C18 | 119.4 |
| C3-C2-C18 | 123.2 |
| C2-C3-C4 | 118.6 |
| C3-C4-C5 | 120.6 |
| C4-C5-C6 | 123.0 |
| C4-C5-C17 | 119.5 |
| C6-C5-C17 | 117.5 |
| C5-C6-C7 | 119.2 |
| C6-C7-C8 | 119.3 |
| C7-C8-C9 | 119.3 |
| C7-C8-N16 | 123.2 |
| C9-C8-N16 | 117.5 |
| C8-C9-C10 | 111.2 |

## Fc1ccc2ccc(Cl)cc2n1

| bond | length (Å) |
| --- | --- |
| F1-C2 | 1.333 |
| C2:C3 | 1.413 |
| C3:C4 | 1.365 |
| C4:C5 | 1.417 |
| C5:C6 | 1.413 |
| C6:C7 | 1.371 |
| C7:C8 | 1.410 |
| C8-Cl9 | 1.729 |
| C8:C10 | 1.370 |
| C10:C11 | 1.411 |
| C11:N12 | 1.368 |
| N12:C2 | 1.287 |
| C11:C5 | 1.415 |

| angle | value (degrees) |
| --- | --- |
| F1-C2-C3 | 116.4 |
| F1-C2-N12 | 116.7 |
| C3-C2-N12 | 126.9 |
| C2-C3-C4 | 116.9 |
| C3-C4-C5 | 119.5 |
| C4-C5-C6 | 123.0 |
| C4-C5-C11 | 117.8 |
| C6-C5-C11 | 119.2 |
| C5-C6-C7 | 120.7 |
| C6-C7-C8 | 119.2 |
| C7-C8-Cl9 | 118.3 |
| C7-C8-C10 | 122.0 |
| Cl9-C8-C10 | 119.7 |
| C8-C10-C11 | 119.1 |